## Computed bond dissociation enthalpies (isolated molecules, 298.15 K, ±2 kJ/mol)

### COP(=O)(OC)OCC=CCSC

| bond | radicals formed | bond dissociation enthalpy (kJ/mol) |
| --- | --- | --- |
| C-O | [CH3] + COP([O])(=O)OCC=CCSC | 387 |
| O-P | C[O] + CO[P](=O)OCC=CCSC | 473 |
| O-P | CO[P](=O)OC + CSCC=CC[O] | 476 |
| C-O | COP([O])(=O)OC + [CH2]C=CCSC | 323 |
| C-C | [CH2]OP(=O)(OC)OC + [CH]=CCSC | 427 |
| C-C | [CH]=CCOP(=O)(OC)OC + [CH2]SC | 401 |
| C-S | [CH2]C=CCOP(=O)(OC)OC + C[S] | 249 |
| C-S | COP(=O)(OC)OCC=CC[S] + [CH3] | 319 |
| C-H | [CH2]OP(=O)(OC)OCC=CCSC + [H] | 416 |
| C-H | COP(=O)(OC)O[CH]C=CCSC + [H] | 355 |
| C-H | COP(=O)(OC)OC[C]=CCSC + [H] | 461 |
| C-H | COP(=O)(OC)OCC=[C]CSC + [H] | 457 |
| C-H | COP(=O)(OC)OCC=C[CH]SC + [H] | 352 |
| C-H | [CH2]SCC=CCOP(=O)(OC)OC + [H] | 395 |

### CCc1cc(C2CC2)oc1C(C)C

| bond | radicals formed | bond dissociation enthalpy (kJ/mol) |
| --- | --- | --- |
| C-C | [CH3] + [CH2]c1cc(C2CC2)oc1C(C)C | 324 |
| C-C | [CH2]C + CC(C)c1[c]cc(C2CC2)o1 | 454 |
| C-C | CCc1c[c]oc1C(C)C + [CH]1CC1 | 505 |
| C-C | CCc1[c]oc(C2CC2)c1 + C[CH]C | 461 |
| C-C | C[CH]c1oc(C2CC2)cc1CC + [CH3] | 304 |
| C-H | [CH2]Cc1cc(C2CC2)oc1C(C)C + [H] | 423 |
| C-H | C[CH]c1cc(C2CC2)oc1C(C)C + [H] | 371 |
| C-H | CCc1[c]c(C2CC2)oc1C(C)C + [H] | 499 |
| C-H | CCc1cc([C]2CC2)oc1C(C)C + [H] | 398 |
| C-H | CCc1cc(C2[CH]C2)oc1C(C)C + [H] | 455 |
| C-H | CCc1cc(C2CC2)oc1[C](C)C + [H] | 348 |
| C-H | [CH2]C(C)c1oc(C2CC2)cc1CC + [H] | 429 |